## Conformers (computed, isolated molecules, atoms numbered as in the SMILES, hydrogens last, from a machine-learned potential, ±0.4 kJ/mol)

### OCC/C=C(\O)Cc1ccncc1

{"conformer": "1", "shape": "H14-O1-C2-C3 -158°; O1-C2-C3-C4 72°; C2-C3-C4-C5 -75°; C4-C5-O6-H20 25°; C4-C5-C7-C8 -110°; hydrogen bond O6-H···O1 1.81 Å", "energy_above_the_lowest_kj_per_mol": 0.0}
{"conformer": "2", "shape": "H14-O1-C2-C3 -164°; O1-C2-C3-C4 72°; C2-C3-C4-C5 -75°; C4-C5-O6-H20 24°; C4-C5-C7-C8 4°; hydrogen bond O6-H···O1 1.82 Å", "energy_above_the_lowest_kj_per_mol": 0.7}
{"conformer": "3", "shape": "H14-O1-C2-C3 -89°; O1-C2-C3-C4 61°; C2-C3-C4-C5 -81°; C4-C5-O6-H20 22°; C4-C5-C7-C8 2°; hydrogen bond O6-H···O1 1.99 Å", "energy_above_the_lowest_kj_per_mol": 2.6}
{"conformer": "4", "shape": "H14-O1-C2-C3 -166°; O1-C2-C3-C4 72°; C2-C3-C4-C5 -74°; C4-C5-O6-H20 22°; C4-C5-C7-C8 116°; hydrogen bond O6-H···O1 1.82 Å", "energy_above_the_lowest_kj_per_mol": 2.6}
{"conformer": "5", "shape": "H14-O1-C2-C3 59°; O1-C2-C3-C4 71°; C2-C3-C4-C5 -25°; C4-C5-O6-H20 -9°; C4-C5-C7-C8 0°; hydrogen bond O6-H···O1 1.73 Å", "energy_above_the_lowest_kj_per_mol": 5.7}

### OCCC/C(O)=C/Br

{"conformer": "1", "shape": "H9-O1-C2-C3 177°; O1-C2-C3-C4 -60°; C2-C3-C4-C5 -61°; C3-C4-C5-O6 -63°; C4-C5-O6-H16 179°", "energy_above_the_lowest_kj_per_mol": 0.0}
{"conformer": "2", "shape": "H9-O1-C2-C3 69°; O1-C2-C3-C4 59°; C2-C3-C4-C5 64°; C3-C4-C5-O6 65°; C4-C5-O6-H16 -179°", "energy_above_the_lowest_kj_per_mol": 2.1}
{"conformer": "3", "shape": "H9-O1-C2-C3 65°; O1-C2-C3-C4 -77°; C2-C3-C4-C5 71°; C3-C4-C5-O6 -75°; C4-C5-O6-H16 -179°", "energy_above_the_lowest_kj_per_mol": 3.3}
{"conformer": "4", "shape": "H9-O1-C2-C3 68°; O1-C2-C3-C4 60°; C2-C3-C4-C5 -178°; C3-C4-C5-O6 -63°; C4-C5-O6-H16 180°", "energy_above_the_lowest_kj_per_mol": 4.0}
{"conformer": "5", "shape": "H9-O1-C2-C3 -65°; O1-C2-C3-C4 -60°; C2-C3-C4-C5 178°; C3-C4-C5-O6 -62°; C4-C5-O6-H16 -180°", "energy_above_the_lowest_kj_per_mol": 4.5}

### OCCC/C(O)=C\Br

{"conformer": "1", "shape": "H9-O1-C2-C3 -170°; O1-C2-C3-C4 -49°; C2-C3-C4-C5 -50°; C3-C4-C5-O6 82°; C4-C5-O6-H16 -13°; hydrogen bond O6-H···O1 1.93 Å", "energy_above_the_lowest_kj_per_mol": 0.0}
{"conformer": "2", "shape": "H9-O1-C2-C3 -73°; O1-C2-C3-C4 -63°; C2-C3-C4-C5 85°; C3-C4-C5-O6 -75°; C4-C5-O6-H16 29°; hydrogen bond O6-H···O1 1.80 Å", "energy_above_the_lowest_kj_per_mol": 4.1}
{"conformer": "3", "shape": "H9-O1-C2-C3 80°; O1-C2-C3-C4 -62°; C2-C3-C4-C5 -62°; C3-C4-C5-O6 -68°; C4-C5-O6-H16 178°", "energy_above_the_lowest_kj_per_mol": 5.8}
{"conformer": "4", "shape": "H9-O1-C2-C3 -78°; O1-C2-C3-C4 55°; C2-C3-C4-C5 52°; C3-C4-C5-O6 -89°; C4-C5-O6-H16 177°", "energy_above_the_lowest_kj_per_mol": 6.5}
{"conformer": "5", "shape": "H9-O1-C2-C3 67°; O1-C2-C3-C4 -71°; C2-C3-C4-C5 73°; C3-C4-C5-O6 -89°; C4-C5-O6-H16 -180°", "energy_above_the_lowest_kj_per_mol": 10.1}

### OCCC/C(O)=C/Cc1ccccc1

{"conformer": "1", "shape": "H15-O1-C2-C3 -170°; O1-C2-C3-C4 62°; C2-C3-C4-C5 -99°; C3-C4-C5-O6 63°; C4-C5-O6-H22 -11°; hydrogen bond O6-H···O1 1.79 Å", "energy_above_the_lowest_kj_per_mol": 0.0}
{"conformer": "2", "shape": "H15-O1-C2-C3 71°; O1-C2-C3-C4 -75°; C2-C3-C4-C5 65°; C3-C4-C5-O6 -83°; C4-C5-O6-H22 175°", "energy_above_the_lowest_kj_per_mol": 0.4}
{"conformer": "3", "shape": "H15-O1-C2-C3 -74°; O1-C2-C3-C4 55°; C2-C3-C4-C5 48°; C3-C4-C5-O6 60°; C4-C5-O6-H22 -168°", "energy_above_the_lowest_kj_per_mol": 0.8}
{"conformer": "4", "shape": "H15-O1-C2-C3 -78°; O1-C2-C3-C4 54°; C2-C3-C4-C5 52°; C3-C4-C5-O6 -80°; C4-C5-O6-H22 -172°", "energy_above_the_lowest_kj_per_mol": 1.6}
{"conformer": "5", "shape": "H15-O1-C2-C3 -77°; O1-C2-C3-C4 54°; C2-C3-C4-C5 53°; C3-C4-C5-O6 -81°; C4-C5-O6-H22 175°", "energy_above_the_lowest_kj_per_mol": 4.8}